Computed bond lengths and angles (isolated molecules, atoms numbered as in the SMILES, hydrogens last)

N#C[C@@H]1CSC[C@H]2C[C@@]21/N=N/C(=O)c1ccnnn1:

bond	length (Å)
N1#C2	1.157
C2-C3	1.460
C3-C4	1.563
C4-S5	1.842
S5-C6	1.849
C6-C7	1.495
C7-C8	1.491
C8-C9	1.530
C9-N10	1.434
N10=N11	1.244
N11-C12	1.430
C12=O13	1.201
C12-C14	1.497
C14:C15	1.382
C15:C16	1.380
C16:N17	1.338
N17:N18	1.321
N18:N19	1.323
C9-C3	1.512
N19:C14	1.335
C9-C7	1.514

angle	value (degrees)
N1-C2-C3	179.0
C2-C3-C4	113.1
C2-C3-C9	111.3
C4-C3-C9	104.6
C3-C4-S5	119.2
C4-S5-C6	105.9
S5-C6-C7	101.8
C6-C7-C8	140.9
C6-C7-C9	112.3
C8-C7-C9	61.2
C7-C8-C9	60.1
C8-C9-N10	105.6
C8-C9-C3	137.5
C8-C9-C7	58.7

N#C[C@@H]1CSCC[C@]1(F)OCc1ncno1:

bond	length (Å)
N1#C2	1.156
C2-C3	1.466
C3-C4	1.534
C4-S5	1.801
S5-C6	1.806
C6-C7	1.522
C7-C8	1.517
C8-F9	1.385
C8-O10	1.390
O10-C11	1.421
C11-C12	1.492
C12:N13	1.296
N13:C14	1.374
C14:N15	1.301
N15:O16	1.399
C8-C3	1.529
O16:C12	1.335

angle	value (degrees)
N1-C2-C3	177.2
C2-C3-C4	110.1
C2-C3-C8	110.2
C4-C3-C8	111.7
C3-C4-S5	111.7
C4-S5-C6	97.3
S5-C6-C7	112.0
C6-C7-C8	112.3
C7-C8-F9	107.0
C7-C8-O10	114.6
C7-C8-C3	112.8
F9-C8-O10	108.6
F9-C8-C3	107.6
O10-C8-C3	106.0

N#C[C@@H]1CSCN(/C=N/[C@@H]2Cc3nocc3N2)[C@@H]1B(O)O:

bond	length (Å)
N1#C2	1.156
C2-C3	1.464
C3-C4	1.534
C4-S5	1.809
S5-C6	1.823
C6-N7	1.437
N7-C8	1.370
C8=N9	1.274
N9-C10	1.449
C10-C11	1.553
C11-C12	1.492
C12:N13	1.300
N13:O14	1.399
O14:C15	1.367
C15:C16	1.349
C16-N17	1.401
N7-C18	1.459
C18-B19	1.592
B19-O20	1.361
B19-O21	1.359
C18-C3	1.546
N17-C10	1.479
C16:C12	1.410

angle	value (degrees)
N1-C2-C3	178.3
C2-C3-C4	110.4
C2-C3-C18	112.0
C4-C3-C18	112.0
C3-C4-S5	111.4
C4-S5-C6	96.8
S5-C6-N7	112.9
C6-N7-C8	117.8
C6-N7-C18	115.1
C8-N7-C18	118.2
N7-C8-N9	123.1
C8-N9-C10	116.1
N9-C10-C11	109.8
N9-C10-N17	110.0

N#C[C@@H]1CSc2nc[nH]c21:

bond	length (Å)
N1#C2	1.156
C2-C3	1.464
C3-C4	1.552
C4-S5	1.833
S5-C6	1.753
C6:N7	1.365
N7:C8	1.318
C8:N9	1.366
N9:C10	1.371
C10-C3	1.490
C10:C6	1.359

angle	value (degrees)
N1-C2-C3	178.9
C2-C3-C4	111.5
C2-C3-C10	114.6
C4-C3-C10	102.0
C3-C4-S5	108.5
C4-S5-C6	88.4
S5-C6-N7	133.7
S5-C6-C10	114.1
N7-C6-C10	112.0
C6-N7-C8	103.7
N7-C8-N9	112.9
C8-N9-C10	105.9
N9-C10-C3	137.0
N9-C10-C6	105.5

N#C[C@@H]1Cc2c[nH]cc2C[C@@H]1C(=O)O:

bond	length (Å)
N1#C2	1.156
C2-C3	1.469
C3-C4	1.536
C4-C5	1.497
C5:C6	1.374
C6:N7	1.368
N7:C8	1.368
C8:C9	1.375
C9-C10	1.498
C10-C11	1.533
C11-C12	1.510
C12=O13	1.202
C12-O14	1.347
C11-C3	1.538
C9:C5	1.423

angle	value (degrees)
N1-C2-C3	178.5
C2-C3-C4	110.6
C2-C3-C11	110.2
C4-C3-C11	109.9
C3-C4-C5	110.0
C4-C5-C6	129.5
C4-C5-C9	123.1
C6-C5-C9	107.4
C5-C6-N7	107.6
C6-N7-C8	110.1
N7-C8-C9	107.7
C8-C9-C10	129.2
C8-C9-C5	107.3
C10-C9-C5	123.5

N#C[C@@H]1Cc2c[nH]cc2C[C@H]1C(=O)O:

bond	length (Å)
N1#C2	1.157
C2-C3	1.467
C3-C4	1.541
C4-C5	1.497
C5:C6	1.375
C6:N7	1.368
N7:C8	1.368
C8:C9	1.375
C9-C10	1.496
C10-C11	1.533
C11-C12	1.513
C12=O13	1.204
C12-O14	1.346
C11-C3	1.542
C9:C5	1.423

angle	value (degrees)
N1-C2-C3	179.3
C2-C3-C4	110.7
C2-C3-C11	108.6
C4-C3-C11	112.6
C3-C4-C5	110.9
C4-C5-C6	129.0
C4-C5-C9	123.6
C6-C5-C9	107.3
C5-C6-N7	107.7
C6-N7-C8	110.1
N7-C8-C9	107.6
C8-C9-C10	129.5
C8-C9-C5	107.4
C10-C9-C5	123.1